## Tautomeric equilibria, calculated (gas phase, 298.15 K, machine-learned potential, ±2 kJ/mol)

tautomer A: tautomer B; ΔH (A to B) (kJ/mol); ΔG (A to B) (kJ/mol)
CC(=O)OCC=NCCN: C=C(O)OCC=NCCN; 116; 126
CC(=O)OCC=NCCO: C=C(O)OCC=NCCO; 118; 117
CC(=O)OCC=NCCc1ccccc1: C=C(O)OCC=NCCc1ccccc1; 111; 111
CC(=O)OCC=NCCl: C=C(O)OCC=NCCl; 123; 123
CC(=O)OCC=NCN: C=C(O)OCC=NCN; 107; 110
CC(=O)OCC=NCOC(C)=O: C=C(O)OCN=CCOC(C)=O; 107; 110
CC(=O)OCC=NCOC(C)=O: C=C(O)OCC=NCOC(=C)O; 220; 223
CC(=O)OCC=NCOC(C)=O: C=C(O)OCC=NCOC(C)=O; 110; 116
CC(=O)OCC=NCS(C)(=O)=O: C=C(O)OCC=NCS(C)(=O)=O; 114; 113
CC(=O)OCC=NC[N+](=O)[O-]: C=C(O)OCC=NC=[N+]([O-])O; 140; 145
CC(=O)OCC=NC[N+](=O)[O-]: C=C(O)OCC=NC[N+](=O)[O-]; 109; 110
CC(=O)OCC=NC[N+](=O)[O-]: CC(=O)OCC=NC=[N+]([O-])O; 31; 32
CC(=O)OCC=NCc1ccccc1: C=C(O)OCC=NCc1ccccc1; 110; 113
CC(=O)OCN=CCC(C)C: C=C(O)OCN=CCC(C)C; 107; 111
CC(=O)OCN=CCC(F)(F)F: C=C(O)OCN=CCC(F)(F)F; 103; 108
CC(=O)OCN=CCC(N)=O: C=C(O)OCN=CCC(=N)O; 161; 165
CC(=O)OCN=CCC(N)=O: C=C(O)OCNC=CC(=N)O; 150; 152
CC(=O)OCN=CCC(N)=O: CC(=O)OCNC=CC(N)=O; -20; -22
CC(=O)OCN=CCC(N)=O: C=C(O)OCNC=CC(N)=O; 106; 106